**Computed vibrations of O/N=C\c1cc(OC[C@@]2(F)CCOCO2)ccn1, C11H13FN2O4 (gas phase, harmonic)**

Frequencies (harmonic, cm-1): 24, 29, 45, 57, 112, 125, 158, 167, 212, 222, 247, 285, 326, 339, 382, 393, 423, 454, 490, 501, 514, 530, 539, 552, 639, 663, 716, 748, 756, 776, 819, 852, 872, 880, 926, 928, 936, 953, 990, 1003, 1010, 1022, 1031, 1047, 1104, 1105, 1122, 1138, 1184, 1208, 1232, 1258, 1264, 1282, 1288, 1299, 1307, 1338, 1343, 1346, 1392, 1399, 1408, 1441, 1447, 1455, 1475, 1503, 1511, 1516, 1532, 1619, 1636, 1694, 3025, 3027, 3043, 3072, 3104, 3132, 3137, 3169, 3179, 3196, 3218, 3289, 3841
Zero-point energy: 152.9 kcal/mol
Entropy at 298.15 K (vibrations below 60 cm^-1 counted as 60): 530.2 J/(mol K)
Rotational constants (GHz): 0.849, 0.190, 0.163